Bond dissociation enthalpy by substituent (calculated, gas phase, 298.15 K, ±2 kJ/mol)

substituent,molecule,product,bond dissociation enthalpy (kJ/mol)
benzyl,COC(=O)CC#CCc1ccccc1,[CH2]C(=O)OC + [C]#CCc1ccccc1,494.9
fluoromethyl,COC(=O)CC#CCF,[CH2]C(=O)OC + [C]#CCF,499.8
chloromethyl,COC(=O)CC#CCCl,[CH2]C(=O)OC + [C]#CCCl,500.2
cyanomethyl,COC(=O)CC#CCC#N,[CH2]C(=O)OC + [C]#CCC#N,502.4
2-oxopropyl,COC(=O)CC#CCC(C)=O,[CH2]C(=O)OC + [C]#CCC(C)=O,503.0
2-hydroxyethyl,COC(=O)CC#CCCO,[CH2]C(=O)OC + [C]#CCCO,503.4
difluoromethyl,COC(=O)CC#CC(F)F,[CH2]C(=O)OC + [C]#CC(F)F,504.2
carboxymethyl,COC(=O)CC#CCC(=O)O,[CH2]C(=O)OC + [C]#CCC(=O)O,506.5

substituent,molecule,product,bond dissociation enthalpy (kJ/mol)
phenyl,O=P(O)(O)CCc1ccccc1,O=P(O)(O)C[CH]c1ccccc1 + [H],371.2
formyl,O=CCCP(=O)(O)O,O=C[CH]CP(=O)(O)O + [H],379.6
acetyl,CC(=O)CCP(=O)(O)O,CC(=O)[CH]CP(=O)(O)O + [H],384.3
methylthio,CSCCP(=O)(O)O,CS[CH]CP(=O)(O)O + [H],389.9
carbamoyl,NC(=O)CCP(=O)(O)O,NC(=O)[CH]CP(=O)(O)O + [H],392.4
amino,NCCP(=O)(O)O,N[CH]CP(=O)(O)O + [H],393.4
H,CCP(=O)(O)O,[CH2]CP(=O)(O)O + [H],424.3

substituent,molecule,product,bond dissociation enthalpy (kJ/mol)
aminomethyl,CC(CN)CCCN,C[CH]CN + [CH2]CCN,365.6
isopropyl,CC(C)CCC(C)CN,[CH2]CC(C)C + C[CH]CN,365.6
benzyl,CC(CN)CCCc1ccccc1,C[CH]CN + [CH2]CCc1ccccc1,368.0
formyl,CC(CN)CCC=O,C[CH]CN + [CH2]CC=O,369.8
fluoro,CC(CN)CCF,C[CH]CN + [CH2]CF,371.0
methylsulfonyl,CC(CN)CCS(C)(=O)=O,C[CH]CN + [CH2]CS(C)(=O)=O,371.6
methoxycarbonyl,COC(=O)CCC(C)CN,[CH2]CC(=O)OC + C[CH]CN,371.8
carbamoyl,CC(CN)CCC(N)=O,C[CH]CN + [CH2]CC(N)=O,372.6